Reaction energies, computed (gas phase, 298.15 K, from a machine-learned potential, ±5 kJ/mol):

{"reaction": "c1cc2c(c(OCc3ccc4ccccc4c3)c1)CCNC2 + ClCl → ClC1CNCc2cccc(OCc3ccc4ccccc4c3)c21 + Cl", "type": "chlorination of a saturated carbon", "reaction_enthalpy_kj_per_mol": -135}
{"reaction": "c1cc2c(c(OCc3ccc4ccccc4c3)c1)CCNC2 + ClCl → Clc1ccc2cc(COc3cccc4c3CCNC4)ccc2c1 + Cl", "type": "chlorination of the aromatic ring", "reaction_enthalpy_kj_per_mol": -122}
{"reaction": "c1cc2c(c(SC3CCCN3)c1)CCCC2 + ClCl → ClC1CCNC1Sc1cccc2c1CCCC2 + Cl", "type": "chlorination of a saturated carbon", "reaction_enthalpy_kj_per_mol": -119}
{"reaction": "c1cc2c(c(SC3CCCN3)c1)CCCC2 + ClCl → Clc1cc2c(c(SC3CCCN3)c1)CCCC2 + Cl", "type": "chlorination of the aromatic ring", "reaction_enthalpy_kj_per_mol": -124}
{"reaction": "c1cc2c(cc1NCC1CCCC3CSCC13)CCCC2 + ClCl → ClC12CSCC1CCCC2CNc1ccc2c(c1)CCCC2 + Cl", "type": "chlorination of a saturated carbon", "reaction_enthalpy_kj_per_mol": -136}
{"reaction": "c1cc2c(cc1NCC1CCCC3CSCC13)CCCC2 + O[N+](=O)[O-] → O=[N+]([O-])c1cc(NCC2CCCC3CSCC23)cc2c1CCCC2 + O", "type": "nitration of the aromatic ring with nitric acid", "reaction_enthalpy_kj_per_mol": -115}
{"reaction": "c1cc2c(cc1NCc1nncc3cocc13)CCCCS2 + ClCl → Clc1c(NCc2nncc3cocc23)ccc2c1CCCCS2 + Cl", "type": "chlorination of the aromatic ring", "reaction_enthalpy_kj_per_mol": -120}
{"reaction": "c1cc2c(cc1NCc1nncc3cocc13)CCCCS2 + O[N+](=O)[O-] → O=[N+]([O-])c1cc(NCc2nncc3cocc23)cc2c1SCCCC2 + O", "type": "nitration of the aromatic ring with nitric acid", "reaction_enthalpy_kj_per_mol": -106}